# Enthalpies of homolysis (computed, isolated molecules, 298.15 K, ±2 kJ/mol)

## O=[N+]([O-])CCCCO

bond	radicals formed	enthalpy of homolysis (kJ/mol)
O-H	[O]CCCC[N+](=O)[O-] + [H] (hydrogen atom)	442.2
C-H	O=[N+]([O-])CC[CH]CO + [H] (hydrogen atom)	415.2
C-H	O=[N+]([O-])C[CH]CCO + [H] (hydrogen atom)	414.5
C-H	O=[N+]([O-])[CH]CCCO + [H] (hydrogen atom)	404.8
C-O	[CH2]CCC[N+](=O)[O-] + [OH] (hydroxyl radical)	397.8
C-H	O=[N+]([O-])CCC[CH]O + [H] (hydrogen atom)	391.8
C-C	[CH2]C[N+](=O)[O-] + [CH2]CO	385.0
C-C	[CH2][N+](=O)[O-] + [CH2]CCO	384.8
C-C	[CH2]CC[N+](=O)[O-] + [CH2]O	367.4
C-N	O=[N+][O-] + [CH2]CCCO	265.7

## O=[N+]([O-])CCCCc1ccccc1

bond	radicals formed	enthalpy of homolysis (kJ/mol)
C-H	O=[N+]([O-])CCCCc1cc[c]cc1 + [H] (hydrogen atom)	472.9
C-H	O=[N+]([O-])CCCCc1c[c]ccc1 + [H] (hydrogen atom)	471.1
C-H	O=[N+]([O-])CCCCc1[c]cccc1 + [H] (hydrogen atom)	469.6
C-C	[CH2]CCC[N+](=O)[O-] + [c]1ccccc1 (phenyl radical)	431.5
C-H	O=[N+]([O-])C[CH]CCc1ccccc1 + [H] (hydrogen atom)	417.6
C-H	O=[N+]([O-])CC[CH]Cc1ccccc1 + [H] (hydrogen atom)	414.4
C-H	O=[N+]([O-])[CH]CCCc1ccccc1 + [H] (hydrogen atom)	403.3
C-C	[CH2]C[N+](=O)[O-] + [CH2]Cc1ccccc1	384.0
C-C	[CH2][N+](=O)[O-] + [CH2]CCc1ccccc1	382.3
C-H	O=[N+]([O-])CCC[CH]c1ccccc1 + [H] (hydrogen atom)	371.9
C-C	[CH2]CC[N+](=O)[O-] + [CH2]c1ccccc1 (benzyl radical)	327.2
C-N	O=[N+][O-] + [CH2]CCCc1ccccc1	261.8

## O=[N+]([O-])CCCN[N+](=O)[O-]

bond	radicals formed	enthalpy of homolysis (kJ/mol)
N-H	O=[N+]([O-])CCC[N][N+](=O)[O-] + [H] (hydrogen atom)	425.8
C-H	O=[N+]([O-])C[CH]CN[N+](=O)[O-] + [H] (hydrogen atom)	418.5
C-H	O=[N+]([O-])[CH]CCN[N+](=O)[O-] + [H] (hydrogen atom)	410.1
C-H	O=[N+]([O-])CC[CH]N[N+](=O)[O-] + [H] (hydrogen atom)	395.1
C-C	[CH2][N+](=O)[O-] + [CH2]CN[N+](=O)[O-]	385.8
C-N	[CH2]CC[N+](=O)[O-] + [NH][N+](=O)[O-]	385.2
C-C	[CH2]C[N+](=O)[O-] + [CH2]N[N+](=O)[O-]	360.3
C-N	O=[N+][O-] + [CH2]CCN[N+](=O)[O-]	260.3
N-N	[NH]CCC[N+](=O)[O-] + O=[N+][O-]	211.6

## O=[N+]([O-])CCCS

bond	radicals formed	enthalpy of homolysis (kJ/mol)
C-H	O=[N+]([O-])C[CH]CS + [H] (hydrogen atom)	415.2
C-H	O=[N+]([O-])[CH]CCS + [H] (hydrogen atom)	408.3
C-H	O=[N+]([O-])CC[CH]S + [H] (hydrogen atom)	396.9
C-C	[CH2][N+](=O)[O-] + [CH2]CS	378.2
S-H	O=[N+]([O-])CCC[S] + [H] (hydrogen atom)	367.1
C-C	[CH2]C[N+](=O)[O-] + [CH2]S	356.9
C-S	[CH2]CC[N+](=O)[O-] + [SH] (sulfanyl radical)	316.0
C-N	O=[N+][O-] + [CH2]CCS	261.6